Distorted molecules: calculated positions (Å), relaxed positions (Å), forces (eV/Å, ±0.009) and work on the way back, half of force times distance (eV); atoms in the order of the SMILES, hydrogens last

CS/C=C/[C@@H]1C[C@@H]1Cc1ccccc1

atom x y z x0 y0 z0 Fx Fy Fz work
C1 -1.711 -0.846 -2.860 -1.697 -0.951 -2.880 -0.665 -5.639 -1.713 0.309
S2 -0.069 -1.240 -3.411 -0.026 -1.258 -3.455 0.283 0.156 -2.588 0.062
C3 0.827 -1.598 -2.037 0.802 -1.584 -1.956 1.525 0.502 4.345 0.160
C4 0.331 -1.532 -0.716 0.284 -1.641 -0.724 2.142 -1.430 -3.782 0.043
C5 1.205 -1.907 0.387 1.107 -1.895 0.473 -10.732 1.414 5.045 0.751
C6 0.526 -2.747 1.668 0.539 -2.657 1.650 -3.090 7.346 -4.343 0.350
C7 0.815 -1.076 1.746 0.807 -1.187 1.777 2.613 -6.423 -0.739 0.335
C8 -0.348 -0.221 1.819 -0.348 -0.217 1.875 1.469 0.399 -1.304 -0.036
C9 0.076 1.078 1.151 -0.137 1.075 1.125 -13.734 -3.421 -3.596 1.515
C10 -1.286 1.612 0.201 -1.168 1.625 0.364 7.269 2.151 2.470 0.644
C11 -0.942 2.912 -0.383 -0.993 2.821 -0.326 -16.326 -9.725 -0.838 0.835
C12 0.141 3.388 -0.248 0.225 3.487 -0.262 13.894 9.938 -1.213 1.084
C13 1.199 2.988 0.492 1.261 2.949 0.494 2.966 0.109 0.716 0.091
C14 1.091 1.798 1.202 1.080 1.754 1.180 0.687 5.463 -2.857 -0.093
H15 -2.113 -1.780 -2.360 -2.105 -1.833 -2.390 0.448 1.192 0.186 -0.033
H16 -1.656 -0.048 -2.279 -1.716 -0.100 -2.201 -0.430 3.589 2.501 0.017
H17 -2.373 -0.841 -3.727 -2.289 -0.727 -3.764 0.421 0.829 -0.105 0.067
H18 1.998 -1.679 -2.107 1.862 -1.745 -2.110 -2.532 -0.031 -0.438 0.174
H19 -0.724 -1.426 -0.628 -0.775 -1.482 -0.571 -0.476 0.127 0.590 0.025
H20 2.135 -1.945 0.347 2.155 -2.063 0.268 8.007 -0.800 -1.048 0.169
H21 1.099 -3.378 2.123 1.185 -3.352 2.164 3.345 -3.448 2.726 0.155
H22 -0.580 -2.947 1.644 -0.496 -2.962 1.575 1.414 0.058 -0.340 0.071
H23 1.712 -0.921 2.379 1.680 -0.919 2.355 -0.771 0.358 -0.421 0.018
H24 -1.213 -0.806 1.471 -1.259 -0.691 1.506 0.097 1.031 -0.429 0.050
H25 -0.474 -0.074 2.830 -0.529 -0.001 2.931 -0.787 0.666 2.386 0.166
H26 -2.153 1.033 0.301 -2.119 1.108 0.310 -1.189 -0.347 -0.300 -0.035
H27 -1.807 3.294 -0.942 -1.804 3.228 -0.912 0.814 0.488 -0.091 -0.016
H28 0.433 4.331 -0.868 0.367 4.414 -0.801 -0.900 -1.366 1.073 0.009
H29 2.225 3.529 0.500 2.213 3.459 0.547 -2.162 -0.806 -0.132 0.038
H30 1.805 1.450 1.698 1.897 1.344 1.758 6.400 -2.379 4.242 0.548

Sum of the work: 7.471 eV. Energy above the relaxed shape: 7.616 eV

CC(=O)ONC(=S)Nc1ccc(C)cc1

atom x y z x0 y0 z0 Fx Fy Fz work
C1 -1.093 -4.303 1.965 -1.093 -4.303 1.965 -0.254 0.215 0.684 0.000
C2 -0.701 -3.092 2.750 -0.701 -3.092 2.750 -1.961 2.866 5.885 0.000
O3 -1.300 -2.613 4.106 -1.161 -2.724 3.793 3.806 -2.684 -8.156 1.690
O4 0.323 -2.438 2.122 0.323 -2.438 2.122 -1.670 -0.618 1.430 0.000
N5 0.769 -1.284 2.846 0.769 -1.284 2.846 0.263 0.284 0.083 0.000
C6 0.564 -0.075 2.159 0.564 -0.075 2.159 0.007 0.121 -0.065 0.000
S7 0.507 1.289 3.083 0.507 1.289 3.083 0.013 -0.107 -0.026 0.000
N8 0.530 -0.225 0.825 0.530 -0.225 0.825 -0.003 -0.090 0.035 0.000
C9 0.409 0.706 -0.225 0.409 0.706 -0.225 -0.016 0.020 -0.046 0.000
C10 0.382 0.164 -1.511 0.382 0.164 -1.511 0.002 0.031 0.009 0.000
C11 0.262 0.986 -2.621 0.262 0.986 -2.621 -0.003 -0.026 -0.032 0.000
C12 0.164 2.369 -2.483 0.164 2.369 -2.483 0.006 -0.003 0.026 0.000
C13 0.039 3.268 -3.679 0.039 3.268 -3.679 -0.012 0.035 -0.017 0.000
C14 0.192 2.892 -1.192 0.192 2.892 -1.192 0.001 0.029 -0.004 0.000
C15 0.315 2.087 -0.065 0.315 2.087 -0.065 0.001 -0.033 -0.023 0.000
H16 -0.270 -5.016 1.970 -0.270 -5.016 1.970 0.037 0.017 0.060 0.000
H17 -1.301 -4.033 0.933 -1.301 -4.033 0.933 -0.008 0.110 0.007 0.000
H18 -1.969 -4.749 2.423 -1.969 -4.749 2.423 -0.017 -0.039 -0.011 0.000
H19 0.287 -1.274 3.741 0.287 -1.274 3.741 -0.214 -0.160 0.172 0.000
H20 0.579 -1.185 0.519 0.579 -1.185 0.519 0.008 0.071 -0.057 0.000
H21 0.459 -0.908 -1.642 0.459 -0.908 -1.642 -0.001 -0.022 -0.006 0.000
H22 0.245 0.542 -3.608 0.245 0.542 -3.608 0.002 0.010 0.020 0.000
H23 -0.874 3.864 -3.628 -0.874 3.864 -3.628 0.020 -0.016 0.006 0.000
H24 0.014 2.692 -4.601 0.014 2.692 -4.601 0.002 0.001 0.003 0.000
H25 0.879 3.961 -3.736 0.879 3.961 -3.736 -0.013 -0.014 0.002 0.000
H26 0.118 3.964 -1.054 0.118 3.964 -1.054 0.003 -0.016 0.001 0.000
H27 0.337 2.520 0.919 0.337 2.520 0.919 -0.001 0.018 0.022 0.000

Sum of the work: 1.690 eV. Energy above the relaxed shape: 2.547 eV